Geometry and vibrations of OCC[Si@@](CC[C@@H](O)Br)(CB(O)O)n1nncc1NO, C8H18BBrN4O5Si, computed (isolated molecules, Å, at the energy minimum)

Frequencies (harmonic, cm-1): 8, 18, 36, 47, 53, 66, 69, 85, 90, 97, 116, 130, 138, 153, 183, 190, 209, 220, 246, 262, 278, 284, 296, 313, 348, 351, 370, 396, 402, 458, 476, 519, 538, 564, 613, 636, 661, 672, 701, 708, 722, 729, 739, 792, 819, 820, 824, 837, 906, 935, 939, 946, 966, 995, 1008, 1034, 1046, 1048, 1069, 1086, 1093, 1111, 1117, 1129, 1163, 1172, 1181, 1205, 1211, 1260, 1278, 1282, 1311, 1335, 1346, 1366, 1386, 1387, 1391, 1420, 1429, 1430, 1439, 1446, 1449, 1458, 1473, 1499, 1529, 1594, 3013, 3023, 3031, 3036, 3040, 3067, 3080, 3096, 3096, 3102, 3128, 3302, 3487, 3619, 3814, 3831, 3840, 3852
Zero-point energy: 185.3 kcal/mol
Entropy at 298.15 K (vibrations below 60 cm^-1 counted as 60): 687.5 J/(mol K)
Rotational constants (GHz): 0.303, 0.145, 0.139

38
OCC[Si@@](CC[C@@H](O)Br)(CB(O)O)n1nncc1NO C8H18BBrN4O5Si
Si 0.2640 -0.3642 0.1982
O 2.5088 1.5412 -1.9159
Br -2.5704 3.8061 1.1716
N -0.2619 -0.8011 -1.4737
C 0.3029 -1.1073 -2.6686
H 1.6810 -1.7358 3.1660
H -3.9658 1.8630 1.7390
H 2.1836 -1.7067 -2.3146
C -2.2160 0.9590 0.8416
H 2.6353 -0.8002 -0.2930
N 1.6978 -1.0291 -2.8926
O -2.3838 1.7556 3.0552
H -2.8139 2.3732 3.6517
B 2.4123 1.4009 -0.5650
H -2.4925 -0.0319 1.2136
N -1.8876 -1.2918 -2.8242
H -1.1617 -2.2134 0.8900
O 1.9657 -1.4504 -4.2261
H 2.7323 3.2891 -0.3032
C 2.0773 0.0323 0.1433
C -0.6973 1.1166 0.7682
H 2.3616 0.0939 1.1969
H 2.3123 0.7078 -2.3705
H 2.3279 -0.6616 -4.6390
H -0.9628 -0.8339 2.9501
H -2.6606 1.0486 -0.1465
H -0.4641 -2.4894 3.2775
C -0.7238 -1.4086 -3.5212
O 2.5783 2.5008 0.2225
H 0.5214 -2.6834 1.0067
H -0.6911 -1.6942 -4.5544
H -0.4381 1.9823 0.1549
O 1.0195 -1.0418 3.1890
C -2.8815 1.9388 1.7770
H -0.2997 1.3327 1.7665
C -0.1774 -1.8677 1.2196
C -0.2100 -1.5863 2.7179
N -1.6221 -0.9430 -1.6087